**Computed deprotonation enthalpies of COC(=O)c1cc(S)ccn1 (isolated molecules, 298.15 K, ±2 kJ/mol)**

ion formed: atom, deprotonation enthalpy (kJ/mol)
COC(=O)c1cc([S-])ccn1: S, 1373